# Computed conformers (gas phase, atoms numbered as in the SMILES, hydrogens last, from a machine-learned potential, ±0.004 eV)

## CC(=O)Nc1cc(=O)[nH]c(=O)[nH]1

| conformer | shape | energy above the lowest (eV) |
| --- | --- | --- |
| 1 | C1-C2-N4-C5 178°; C2-N4-C5-C6 -180°; hydrogen bond N12-H···O3 1.90 Å | 0.000 |
| 2 | C1-C2-N4-C5 178°; C2-N4-C5-C6 0° | 0.236 |
| 3 | C1-C2-N4-C5 -12°; C2-N4-C5-C6 -124° | 0.306 |

## CC(=O)c1cc(=O)[nH]c(=O)[nH]1

| conformer | shape | energy above the lowest (eV) |
| --- | --- | --- |
| 1 | C1-C2-C4-C5 0° | 0.000 |
| 2 | C1-C2-C4-C5 180° | 0.222 |

## C[S@@](=O)c1cc(=O)[nH]c(=O)[nH]1

| conformer | shape | energy above the lowest (eV) |
| --- | --- | --- |
| 1 | C1-S2-C4-C5 81°; hydrogen bond N11-H···O3 2.13 Å | 0.000 |
| 2 | C1-S2-C4-C5 -107° | 0.148 |

## N#CCc1cc(=O)[nH]c(=O)[nH]1

| conformer | shape | energy above the lowest (eV) |
| --- | --- | --- |
| 1 | C2-C3-C4-C5 140° | 0.000 |
| 2 | C2-C3-C4-C5 0° | 0.015 |

## N#Cc1ccc(-c2cc(=O)[nH]c(=O)[nH]2)cc1

| conformer | shape | energy above the lowest (eV) |
| --- | --- | --- |
| 1 | C5-C6-C7-C8 142° | 0.000 |
| 2 | C5-C6-C7-C8 0° | 0.076 |

## NC(=O)c1cc(=O)[nH]c(=O)[nH]1

| conformer | shape | energy above the lowest (eV) |
| --- | --- | --- |
| 1 | H12-N1-C2-O3 -170°; N1-C2-C4-C5 7° | 0.000 |
| 2 | H12-N1-C2-O3 155°; N1-C2-C4-C5 153° | 0.194 |